(MgH2)2 clusters (machine-learned potential, ±0.5 kcal/mol), computed

| isomer | shape | neighbours per atom | relative energy (kcal/mol) |
| --- | --- | --- | --- |
| A | flat | 2.0 | 0 |
| B | long | 2.3 | 20 |

Isomer A (Å):
H (-0.79, 2.88, 0.44); H (-2.81, 2.48, -2.16); Mg (-0.30, 1.32, 1.33); H (-1.38, 0.48, 0.07); Mg (-1.87, 2.04, -0.83); H (0.66, 0.88, 2.65)

Neighbours:
H: 2 with 2 Mg, 2 with 1 Mg
Mg: 2 with 3 H

Isomer B (Å):
H -0.443 2.929 0.302
H -1.672 3.067 -2.920
Mg -0.226 1.159 0.432
H -1.842 0.854 -0.273
Mg -1.078 2.280 -1.544
H 0.547 1.084 -1.181

Neighbours:
H: 3 with 2 Mg, 1 with 1 Mg
Mg: 1 with 3 H, 1 with 4 H